**Conformers (computed, isolated molecules, atoms numbered as in the SMILES, hydrogens last, ±0.004 eV)**

C=Cc1cccc2cc(CO)[nH]c12

conformer	shape	relative energy (eV)
1	C1-C2-C3-C4 -153°; C8-C9-C10-O11 129°; C9-C10-O11-H23 -58°	0.000
2	C1-C2-C3-C4 27°; C8-C9-C10-O11 130°; C9-C10-O11-H23 -59°	0.023
3	C1-C2-C3-C4 -155°; C8-C9-C10-O11 178°; C9-C10-O11-H23 176°	0.068
4	C1-C2-C3-C4 -27°; C8-C9-C10-O11 -146°; C9-C10-O11-H23 -172°	0.070
5	C1-C2-C3-C4 27°; C8-C9-C10-O11 178°; C9-C10-O11-H23 176°	0.092

C=Cc1cccc2cc(N(C)C)[nH]c12

conformer	shape	relative energy (eV)
1	C1-C2-C3-C4 152°; C8-C9-N10-C11 0°	0.000
2	C1-C2-C3-C4 -24°; C8-C9-N10-C11 -2°	0.022

C=Cc1cccc2cc(N)[nH]c12

conformer	shape	relative energy (eV)
1	C1-C2-C3-C4 152°; C8-C9-N10-H20 4°	0.000
2	C1-C2-C3-C4 -28°; C8-C9-N10-H20 123°	0.020

C=Cc1cccc2cc(O)[nH]c12

conformer	shape	relative energy (eV)
1	C1-C2-C3-C4 154°; C8-C9-O10-H20 3°	0.000
2	C1-C2-C3-C4 -28°; C8-C9-O10-H20 2°	0.026
3	C1-C2-C3-C4 156°; C8-C9-O10-H20 -132°	0.107
4	C1-C2-C3-C4 -27°; C8-C9-O10-H20 -130°	0.137

C=Cc1cccc2cc(OC(C)=O)[nH]c12

conformer	shape	relative energy (eV)
1	C1-C2-C3-C4 157°; C8-C9-O10-C11 175°; C9-O10-C11-C12 -180°; hydrogen bond N14-H···O13 2.03 Å	0.000
2	C1-C2-C3-C4 -26°; C8-C9-O10-C11 177°; C9-O10-C11-C12 -179°; hydrogen bond N14-H···O13 2.03 Å	0.024
3	C1-C2-C3-C4 -154°; C8-C9-O10-C11 1°; C9-O10-C11-C12 -178°	0.051
4	C1-C2-C3-C4 155°; C8-C9-O10-C11 3°; C9-O10-C11-C12 -179°	0.053
5	C1-C2-C3-C4 -29°; C8-C9-O10-C11 0°; C9-O10-C11-C12 179°	0.081

C=Cc1cccc2cc(OC)[nH]c12

conformer	shape	relative energy (eV)
1	C1-C2-C3-C4 -154°; C8-C9-O10-C11 -1°	0.000
2	C1-C2-C3-C4 -28°; C8-C9-O10-C11 1°	0.026
3	C1-C2-C3-C4 -154°; C8-C9-O10-C11 -179°	0.180
4	C1-C2-C3-C4 -29°; C8-C9-O10-C11 179°	0.217